Proton affinities, calculated (isolated molecules, 298.15 K, from a machine-learned potential, ±0.5 kcal/mol)

C=CCC(=O)C=CCCl:

{"ion_formed": "C=CCC(=[OH+])C=CCCl", "atom": "O", "proton_affinity_kcal_per_mol": 202.5}

C=CCC(=O)C=CCF:

{"ion_formed": "C=CCC(=[OH+])C=CCF", "atom": "O", "proton_affinity_kcal_per_mol": 206.4}

C=CCC(=O)C=CCN(C)C:

{"ion_formed": "C=CCC(=O)C=CC[NH+](C)C", "atom": "N", "proton_affinity_kcal_per_mol": 237.2}

C=CCC(=O)C=CCNC(C)=O:

{"ion_formed": "C=CCC(=O)C=CCNC(C)=[OH+]", "atom": "O", "proton_affinity_kcal_per_mol": 226.5}

C=CCC(=O)C=CCOC:

{"ion_formed": "C=CCC(=[OH+])C=CCOC", "atom": "O", "proton_affinity_kcal_per_mol": 212.1}
{"ion_formed": "C=CCC(=O)C=CC[OH+]C", "atom": "O", "proton_affinity_kcal_per_mol": 191.1}

C=CCC=CC(=O)CC(=O)OC:

{"ion_formed": "C=CCC=CC(=[OH+])CC(=O)OC", "atom": "O", "proton_affinity_kcal_per_mol": 216.0}

C=CCC=CC(=O)CC(C)(C)C:

{"ion_formed": "C=CCC=CC(=[OH+])CC(C)(C)C", "atom": "O", "proton_affinity_kcal_per_mol": 211.6}

C=CCC=CC(=O)CC(F)(F)F:

{"ion_formed": "C=CCC=CC(=[OH+])CC(F)(F)F", "atom": "O", "proton_affinity_kcal_per_mol": 199.9}

C=CCC=CC(=O)CF:

{"ion_formed": "C=CCC=CC(=[OH+])CF", "atom": "O", "proton_affinity_kcal_per_mol": 202.3}

C=CCC=CC(=O)CNC(C)=O:

{"ion_formed": "C=CCC=CC(=O)CNC(C)=[OH+]", "atom": "O", "proton_affinity_kcal_per_mol": 218.1}

C=CCC=CC(=O)COC:

{"ion_formed": "C=CCC=CC(=[OH+])COC", "atom": "O", "proton_affinity_kcal_per_mol": 213.9}

C=CCC=CC(=O)COC(C)=O:

{"ion_formed": "C=CCC=CC(=[OH+])COC(C)=O", "atom": "O", "proton_affinity_kcal_per_mol": 211.3}